Calculated reaction energies (gas phase, 298.15 K, ±0.4 to 1.2 kcal/mol):

reaction                                                                                                           heat of reaction (kcal/mol)  ΔG (kcal/mol)  log10 K
COCC(=O)CN + C = CCN + COCC=O                                                                                      10.6                         8.8            -6.5
COCC(=O)CN + CO = COCC(O)(CN)OC                                                                                    -10.9                        3.6            -2.6
COCC(=O)CN + ClCl = NCC(=O)COCCl + Cl                                                                              -31.6                        -30.6          22.4
COCC(=O)CN + C#N = COCC(O)(C#N)CN                                                                                  -14.7                        -2.4           1.8
COCC(=O)CN + ClCl = COCC(=O)C(N)Cl + Cl                                                                            -32.9                        -31.5          23.1
COCC(=O)CN + CN = CN=C(CN)COC + O                                                                                  0.8                          2.7            -2.0
COCC(=O)CN + O = COCC(O)(O)CN                                                                                      -9.7                         3.4            -2.5
COCC(=O)CN + [H][H] = COCC(O)CN                                                                                    -17.5                        -7.1           5.2
O=C(O)c1cc(S)on1 + ClCl = O=C(O)c1noc(S)c1Cl + Cl                                                                  -22.9                        -21.8          16.0
O=C(O)c1cc(S)on1 + CO = COC(=O)c1cc(S)on1 + O                                                                      -5.2                         -4.2           3.1
O=C(O)c1cc(S)on1 + O[N+](=O)[O-] = O=C(O)c1noc(S)c1[N+](=O)[O-] + O                                                -20.9                        -18.6          13.6
O=C(O)c1cc(S)on1 + CN = CNC(=O)c1cc(S)on1 + O                                                                      -11.5                        -11.2          8.2
CC(=O)C=CN + O = CC(O)(O)C=CN                                                                                      5.7                          17.4           -12.8
CC(=O)C=CN + Br = CC(=O)C(Br)CN                                                                                    -1.6                         9.1            -6.7
CC(=O)C=CN + [H][H] = CC(O)C=CN                                                                                    -3.6                         5.5            -4.0
CC(=O)C=CN + O = CC(=O)CC(N)O                                                                                      -3.5                         7.9            -5.8
CC(=O)C=CN + CN = CN=C(C)C=CN + O                                                                                  1.4                          2.7            -2.0
CC(=O)C=CN + O = CC(=O)C(O)CN                                                                                      1.6                          13.6           -10.0
CC(=O)C=CN + C#N = CC(O)(C#N)C=CN                                                                                  -0.8                         10.6           -7.8
Oc1cocn1 + O[N+](=O)[O-] = O=[N+]([O-])c1ocnc1O + O                                                                -26.4                        -24.6          18.0
Oc1cocn1 + ClCl = Oc1ncoc1Cl + Cl                                                                                  -24.2                        -23.9          17.5
Oc1cocn1 + O[N+](=O)[O-] = O=[N+]([O-])c1nc(O)co1 + O                                                              -19.2                        -18.1          13.3
Oc1cocn1 + ClCl = Oc1coc(Cl)n1 + Cl                                                                                -25.6                        -25.2          18.5
CCc1cc(C(=O)Nc2ccsc2)cc([Si](C)(C)C)c1 + ClCl = CCc1cc(C(=O)Nc2cscc2Cl)cc([Si](C)(C)C)c1 + Cl                      -29.6                        -28.6          21.0
CCc1cc(C(=O)Nc2ccsc2)cc([Si](C)(C)C)c1 + O[N+](=O)[O-] = CCc1cc(C(=O)Nc2cscc2[N+](=O)[O-])cc([Si](C)(C)C)c1 + O    -31.8                        -29.5          21.7
CCc1cc(C(=O)Nc2ccsc2)cc([Si](C)(C)C)c1 + C = CC + Cc1cc(C(=O)Nc2ccsc2)cc([Si](C)(C)C)c1                            2.9                          1.4            -1.0
CCc1cc(C(=O)Nc2ccsc2)cc([Si](C)(C)C)c1 + ClCl = CCc1cc(C(=O)Nc2ccsc2Cl)cc([Si](C)(C)C)c1 + Cl                      -25.9                        -25.2          18.5
CCc1cc(C(=O)Nc2ccsc2)cc([Si](C)(C)C)c1 + O = CCc1cc(C(=O)O)cc([Si](C)(C)C)c1 + Nc1ccsc1                            3.7                          1.2            -0.9
CCc1cc(C(=O)Nc2ccsc2)cc([Si](C)(C)C)c1 + O[N+](=O)[O-] = CCc1cc(C(=O)Nc2ccsc2)c([N+](=O)[O-])c([Si](C)(C)C)c1 + O  -26.2                        -24.1          17.7
CCc1cc(C(=O)Nc2ccsc2)cc([Si](C)(C)C)c1 + ClCl = CC(Cl)c1cc(C(=O)Nc2ccsc2)cc([Si](C)(C)C)c1 + Cl                    -30.2                        -29.2          21.4
CCc1cc(C(=O)Nc2ccsc2)cc([Si](C)(C)C)c1 + ClCl = C[Si](C)(C)c1cc(CCCl)cc(C(=O)Nc2ccsc2)c1 + Cl                      -28.7                        -27.6          20.3
CC(NO)c1cc[nH]n1 + O[N+](=O)[O-] = CC(NO)c1n[nH]cc1[N+](=O)[O-] + O                                                -28.2                        -26.1          19.1
CC(NO)c1cc[nH]n1 + ClCl = ONC(CCl)c1cc[nH]n1 + Cl                                                                  -28.5                        -28.1          20.6
CC(NO)c1cc[nH]n1 + O[N+](=O)[O-] = CC(NO)c1cc([N+](=O)[O-])[nH]n1 + O                                              -26.7                        -25.3          18.5
CC(NO)c1cc[nH]n1 + C = CC + ONCc1cc[nH]n1                                                                          5.9                          4.6            -3.4
CC(NO)c1cc[nH]n1 + ClCl = CC(NO)c1n[nH]cc1Cl + Cl                                                                  -25.7                        -25.2          18.4
CC(NO)c1cc[nH]n1 + ClCl = CC(Cl)(NO)c1cc[nH]n1 + Cl                                                                -32.5                        -31.2          22.9
CC(NO)c1cc[nH]n1 + ClCl = CC(NO)c1cc(Cl)[nH]n1 + Cl                                                                -26.4                        -26.0          19.1
BrCCc1cccc(C2CC2)c1 + O[N+](=O)[O-] = O=[N+]([O-])c1ccc(CCBr)cc1C1CC1 + O                                          -27.7                        -25.4          18.6
BrCCc1cccc(C2CC2)c1 + C = CBr + CCc1cccc(C2CC2)c1                                                                  4.7                          3.3            -2.5
BrCCc1cccc(C2CC2)c1 + [H][H] = CC(C)c1cccc(CCBr)c1                                                                 -36.6                        -28.6          21.0
BrCCc1cccc(C2CC2)c1 = C=Cc1cccc(C2CC2)c1 + Br                                                                      15.3                         4.7            -3.4
BrCCc1cccc(C2CC2)c1 + ClCl = ClC1(c2cccc(CCBr)c2)CC1 + Cl                                                          -28.2                        -27.4          20.1
BrCCc1cccc(C2CC2)c1 + C = CCBr + Cc1cccc(C2CC2)c1                                                                  3.0                          0.4            -0.3
BrCCc1cccc(C2CC2)c1 + N = NCCc1cccc(C2CC2)c1 + Br                                                                  5.0                          5.9            -4.3
BrCCc1cccc(C2CC2)c1 + [H][H] = CCCc1cccc(CCBr)c1                                                                   -35.7                        -28.2          20.7
CC(=O)Oc1ccc(O)[nH]1 + C = CC + O=COc1ccc(O)[nH]1                                                                  10.2                         10.1           -7.4
CC(=O)Oc1ccc(O)[nH]1 + ClCl = CC(=O)Oc1cc(Cl)c(O)[nH]1 + Cl                                                        -27.8                        -27.1          19.9
CC(=O)Oc1ccc(O)[nH]1 + O[N+](=O)[O-] = CC(=O)Oc1[nH]c(O)cc1[N+](=O)[O-] + O                                        -29.5                        -27.6          20.2
CC(=O)Oc1ccc(O)[nH]1 + O[N+](=O)[O-] = CC(=O)Oc1cc([N+](=O)[O-])c(O)[nH]1 + O                                      -38.1                        -35.6          26.1
CC(=O)Oc1ccc(O)[nH]1 + ClCl = O=C(CCl)Oc1ccc(O)[nH]1 + Cl                                                          -22.4                        -21.6          15.8
CC(=O)Oc1ccc(O)[nH]1 + O = CC(=O)O + Oc1ccc(O)[nH]1                                                                0.2                          -1.3           1.0
CC(=O)Oc1ccc(O)[nH]1 + ClCl = CC(=O)Oc1[nH]c(O)cc1Cl + Cl                                                          -26.3                        -25.9          19.0
CS(=O)(=O)CS(=O)(=O)NCc1ccccc1 + O[N+](=O)[O-] = CS(=O)(=O)CS(=O)(=O)NCc1ccccc1[N+](=O)[O-] + O                    -25.2                        -23.6          17.3
CS(=O)(=O)CS(=O)(=O)NCc1ccccc1 + ClCl = CS(=O)(=O)CS(=O)(=O)NCc1ccccc1Cl + Cl                                      -29.5                        -28.6          20.9
CS(=O)(=O)CS(=O)(=O)NCc1ccccc1 + C = CNS(=O)(=O)CS(C)(=O)=O + Cc1ccccc1                                            5.9                          1.7            -1.2
CS(=O)(=O)CS(=O)(=O)NCc1ccccc1 + ClCl = O=S(=O)(CCl)CS(=O)(=O)NCc1ccccc1 + Cl                                      -16.1                        -16.3          11.9
CS(=O)(=O)CS(=O)(=O)NCc1ccccc1 + O[N+](=O)[O-] = CS(=O)(=O)CS(=O)(=O)NCc1cccc([N+](=O)[O-])c1 + O                  -29.2                        -27.3          20.0
CS(=O)(=O)CS(=O)(=O)NCc1ccccc1 + ClCl = CS(=O)(=O)CS(=O)(=O)NC(Cl)c1ccccc1 + Cl                                    -28.6                        -28.1          20.6
CS(=O)(=O)CS(=O)(=O)NCc1ccccc1 + ClCl = CS(=O)(=O)CS(=O)(=O)NCc1ccc(Cl)cc1 + Cl                                    -28.9                        -28.2          20.7
O=[N+]([O-])Nc1ccc(F)cc1 + ClCl = O=[N+]([O-])Nc1ccc(F)c(Cl)c1 + Cl                                                -25.9                        -25.3          18.5
O=[N+]([O-])Nc1ccc(F)cc1 + ClCl = O=[N+]([O-])Nc1ccc(F)cc1Cl + Cl                                                  -28.3                        -27.6          20.2
O=[N+]([O-])Nc1ccc(F)cc1 + O[N+](=O)[O-] = O=[N+]([O-])Nc1ccc(F)c([N+](=O)[O-])c1 + O                              -21.7                        -20.2          14.8
O=[N+]([O-])Nc1ccc(F)cc1 + O[N+](=O)[O-] = O=[N+]([O-])Nc1ccc(F)cc1[N+](=O)[O-] + O                                -26.3                        -24.5          17.9
CC(C)(C)C(N)C(=O)OCC=O + C = CC(N)C(C)(C)C + O=CCOC=O                                                              10.4                         8.0            -5.9
CC(C)(C)C(N)C(=O)OCC=O + CN = CN=CCOC(=O)C(N)C(C)(C)C + O                                                          -5.1                         -4.1           3.0
CC(C)(C)C(N)C(=O)OCC=O + C#N = CC(C)(C)C(N)C(=O)OCC(O)C#N                                                          -14.9                        -3.1           2.3
CC(C)(C)C(N)C(=O)OCC=O + ClCl = CC(C)(CCl)C(N)C(=O)OCC=O + Cl                                                      -28.2                        -28.2          20.7
CC(C)(C)C(N)C(=O)OCC=O + NO = CC(C)(C)C(N)C(=O)OCC=NO + O                                                          -12.8                        -11.4          8.4
CC(C)(C)C(N)C(=O)OCC=O + [H][H] = CC(C)(C)C(N)C(=O)OCCO                                                            -20.1                        -11.5          8.4
CC(C)(C)C(N)C(=O)OCC=O + CO = COC(O)COC(=O)C(N)C(C)(C)C                                                            -13.8                        -0.5           0.3
CC(C)(C)C(N)C(=O)OCC=O + ClCl = CC(C)(C)C(N)C(=O)OC(Cl)C=O + Cl                                                    -26.3                        -25.9          18.9